## Computed acidities (gas phase, 298.15 K, ±2 kJ/mol)

### Cc1ccc(COC(=O)CC2CC2)cc1

{"ion_formed": "Cc1ccc(COC(=O)[CH-]C2CC2)cc1", "atom": "C", "deprotonation_enthalpy_kj_per_mol": 1534.8}

### O=[N+]([O-])C1CCOCC1

{"ion_formed": "O=[N+]([O-])[C-]1CCOCC1", "atom": "C", "deprotonation_enthalpy_kj_per_mol": 1471.1}

### CC(=O)CC=CCC(=O)O

{"ion_formed": "CC(=O)[CH-]C=CCC(=O)O", "atom": "C", "deprotonation_enthalpy_kj_per_mol": 1398.1}
{"ion_formed": "CC(=O)CC=CCC(=O)[O-]", "atom": "O", "deprotonation_enthalpy_kj_per_mol": 1410.1}
{"ion_formed": "[CH2-]C(=O)CC=CCC(=O)O", "atom": "C", "deprotonation_enthalpy_kj_per_mol": 1425.9}
{"ion_formed": "CC(=O)CC=C[CH-]C(=O)O", "atom": "C", "deprotonation_enthalpy_kj_per_mol": 1454.4}

### CSCSCS

{"ion_formed": "CSCSC[S-]", "atom": "S", "deprotonation_enthalpy_kj_per_mol": 1435.6}

### CC(=O)OC(C)(C)CN(C)C

{"ion_formed": "[CH2-]C(=O)OC(C)(C)CN(C)C", "atom": "C", "deprotonation_enthalpy_kj_per_mol": 1545.4}

### CSC1CCCC(CN)N1

{"ion_formed": "CSC1CCCC(C[NH-])N1", "atom": "N", "deprotonation_enthalpy_kj_per_mol": 1616.2}

### OCCc1ccncn1

{"ion_formed": "[O-]CCc1ccncn1", "atom": "O", "deprotonation_enthalpy_kj_per_mol": 1532.0}

### CC(=O)CNS(=O)(=O)C[N+](=O)[O-]

{"ion_formed": "CC(=O)CNS(=O)(=O)[CH-][N+](=O)[O-]", "atom": "C", "deprotonation_enthalpy_kj_per_mol": 1388.3}
{"ion_formed": "CC(=O)C[N-]S(=O)(=O)C[N+](=O)[O-]", "atom": "N", "deprotonation_enthalpy_kj_per_mol": 1390.0}
{"ion_formed": "CC(=O)[CH-]NS(=O)(=O)C[N+](=O)[O-]", "atom": "C", "deprotonation_enthalpy_kj_per_mol": 1410.8}
{"ion_formed": "[CH2-]C(=O)CNS(=O)(=O)C[N+](=O)[O-]", "atom": "C", "deprotonation_enthalpy_kj_per_mol": 1439.0}

### CC(O)C(=O)OCC=O

{"ion_formed": "CC(O)C(=O)O[CH-]C=O", "atom": "C", "deprotonation_enthalpy_kj_per_mol": 1462.1}
{"ion_formed": "C[C-](O)C(=O)OCC=O", "atom": "C", "deprotonation_enthalpy_kj_per_mol": 1509.4}
{"ion_formed": "CC([O-])C(=O)OCC=O", "atom": "O", "deprotonation_enthalpy_kj_per_mol": 1514.4}